## Computed enthalpies of isomers of C9H6N2O3 (gas phase, 298.15 K, ±0.03 eV)

isomer,relative enthalpy (eV)
O=C(Oc1nnco1)c1ccccc1,0.000
N#CC(=O)Cc1ccc([N+](=O)[O-])cc1,2.446